Conformers of C=CC[C@@H]1C=CCC[C@@H]1O (calculated, gas phase, atoms numbered as in the SMILES, hydrogens last, from a machine-learned potential, ±0.4 kJ/mol):

{"conformer": "1", "shape": "C1-C2-C3-C4 111°; C2-C3-C4-C5 179°; C8-C9-O10-H24 -70°", "delta_e_kj_per_mol": 0.00}
{"conformer": "2", "shape": "C1-C2-C3-C4 117°; C2-C3-C4-C5 -68°; C8-C9-O10-H24 -70°", "delta_e_kj_per_mol": 0.05}
{"conformer": "3", "shape": "C1-C2-C3-C4 129°; C2-C3-C4-C5 60°; C8-C9-O10-H24 -171°", "delta_e_kj_per_mol": 2.51}
{"conformer": "4", "shape": "C1-C2-C3-C4 -115°; C2-C3-C4-C5 -171°; C8-C9-O10-H24 61°", "delta_e_kj_per_mol": 3.42}
{"conformer": "5", "shape": "C1-C2-C3-C4 119°; C2-C3-C4-C5 -68°; C8-C9-O10-H24 58°", "delta_e_kj_per_mol": 4.58}